## Isomers, calculated (gas phase, 298.15 K)

### C10H11F2N (±0.2 kcal/mol)

isomer: enthalpy above the lowest of these (kcal/mol)
C/C(=C/c1ccc(N)cc1)C(F)F: 0.8
C/C(=C\c1ccc(N)cc1)C(F)F: 0.0

### C8H10N2O3 (±0.2 kcal/mol)

OCc1cc(/C=N\O)cnc1CO: 2.0
OCc1cc(/C=N/O)cnc1CO: 0.0

### C9H13BO3 (±0.2 kcal/mol)

C#CC/C=C\CO[C@@H](C=C)B(O)O: 2.2
C#CC/C=C/CO[C@@H](C=C)B(O)O: 0.0

### C14H22ClN3O2 (±0.3 kcal/mol)

CCN(C)[C@@H]1CC[C@H]([C@H](CO)NO)c2ncc(Cl)cc21: 2.5
CCN(C)[C@@H]1CC[C@@H]([C@@H](CO)NO)c2ncc(Cl)cc21: 1.6
CCN(C)[C@@H]1CC[C@H]([C@@H](CO)NO)c2ncc(Cl)cc21: 1.1
CCN(C)[C@@H]1CC[C@@H]([C@H](CO)NO)c2ncc(Cl)cc21: 0.0

### C10H16BrFN4O4 (±0.3 kcal/mol)

COCC(C)(C)C(=O)[C@@H](NO)[C@@H](c1nnon1)[C@H](F)Br: 1.0
COCC(C)(C)C(=O)[C@@H](NO)[C@H](c1nnon1)[C@@H](F)Br: 0.3
COCC(C)(C)C(=O)[C@@H](NO)[C@@H](c1nnon1)[C@@H](F)Br: 0.1
COCC(C)(C)C(=O)[C@@H](NO)[C@H](c1nnon1)[C@H](F)Br: 0.0

### C13H22S (±0.2 kcal/mol)

C1C[C@@H]2CCSCC[C@@H]3CCC[C@@]23C1: 2.3
C1C[C@@H]2CCSCC[C@H]3CCCC23C1: 0.0

### C10H15F3O2 (±0.7 kcal/mol)

C=C(CO/C=C/C(C)(C)C)OC(F)(F)F: 35.6
C=C[C@@H](CCO)C[C@H](C=C)OC(F)(F)F: 32.3
CCO[C@@H]1CC[C@@H]2[C@H]1CO[C@H]2C(F)(F)F: 12.4
FC(F)(F)O[C@@]12CCCC[C@H]1CCOC2: 0.0

### C6H8N2O2 (±0.2 kcal/mol)

CC(=O)NCO/C=C/C#N: 0.1
CC(=O)NCO/C=C\C#N: 0.0